## Heats of reaction, calculated (isolated molecules, 298.15 K, ±0.8 kcal/mol)

reaction: heat of reaction (kcal/mol), Gibbs energy of reaction (kcal/mol), log10 K
CS(=O)C(=O)CCC(=O)Oc1ccccc1 + O[N+](=O)[O-] ⇌ CS(=O)C(=O)CCC(=O)Oc1ccccc1[N+](=O)[O-] + O: -26.5, -24.3, 17.8
CS(=O)C(=O)CCC(=O)Oc1ccccc1 + O[N+](=O)[O-] ⇌ CS(=O)C(=O)CCC(=O)Oc1ccc([N+](=O)[O-])cc1 + O: -29.8, -28.1, 20.6
CS(=O)C(=O)CCC(=O)Oc1ccccc1 + ClCl ⇌ O=C(CCC(=O)S(=O)CCl)Oc1ccccc1 + Cl: -23.1, -22.0, 16.1
CS(=O)C(=O)CCC(=O)Oc1ccccc1 + C ⇌ CCCC(=O)S(C)=O + O=COc1ccccc1: 11.9, 8.6, -6.3
CS(=O)C(=O)CCC(=O)Oc1ccccc1 + O ⇌ CS(=O)C(=O)CCC(=O)O + Oc1ccccc1: -1.6, -3.6, 2.6
CS(=O)C(=O)CCC(=O)Oc1ccccc1 + ClCl ⇌ CS(=O)C(=O)CCC(=O)Oc1cccc(Cl)c1 + Cl: -28.8, -27.9, 20.5
CS(=O)C(=O)CCC(=O)Oc1ccccc1 + C ⇌ CC(=O)S(C)=O + CCC(=O)Oc1ccccc1: 4.5, 0.5, -0.3
CS(=O)C(=O)CCC(=O)Oc1ccccc1 + ClCl ⇌ CS(=O)C(=O)CC(Cl)C(=O)Oc1ccccc1 + Cl: -24.5, -23.8, 17.5
CS(=O)C(=O)CCC(=O)[Si](C)(C)C + ClCl ⇌ C[Si](C)(C)C(=O)CCC(=O)S(=O)CCl + Cl: -24.0, -23.3, 17.1
CS(=O)C(=O)CCC(=O)[Si](C)(C)C + CO ⇌ COC(O)(CCC(=O)S(C)=O)[Si](C)(C)C: -5.8, 6.6, -4.8
CS(=O)C(=O)CCC(=O)[Si](C)(C)C + C ⇌ CC(=O)S(C)=O + CCC(=O)[Si](C)(C)C: 6.0, 1.2, -0.8
CS(=O)C(=O)CCC(=O)[Si](C)(C)C + C ⇌ CC(=O)[Si](C)(C)C + CCC(=O)S(C)=O: 5.9, 0.9, -0.7
CS(=O)C(=O)CCC(=O)[Si](C)(C)C + C#N ⇌ CS(=O)C(=O)CCC(O)(C#N)[Si](C)(C)C: -16.2, -4.7, 3.4
CS(=O)C(=O)CCC(=O)[Si](C)(C)C + O ⇌ CS(=O)C(=O)CCC(O)(O)[Si](C)(C)C: -4.1, 6.9, -5.0
CS(=O)C(=O)CCC(=O)[Si](C)(C)C + NO ⇌ CS(=O)C(=O)CCC(=NO)[Si](C)(C)C + O: -14.7, -13.7, 10.0
CS(=O)C(=O)CCC(=O)[Si](C)(C)C + [H][H] ⇌ CS(=O)C(=O)CCC(O)[Si](C)(C)C: -15.3, -6.4, 4.7
CS(=O)C(=O)CCC(=O)c1ccc(N)cc1 + O ⇌ CS(=O)C(=O)CCC(O)(O)c1ccc(N)cc1: -3.3, 9.0, -6.6
CS(=O)C(=O)CCC(=O)c1ccc(N)cc1 + C ⇌ CCCC(=O)c1ccc(N)cc1 + CS(=O)C=O: 15.6, 11.7, -8.6
CS(=O)C(=O)CCC(=O)c1ccc(N)cc1 + ClCl ⇌ CS(=O)C(=O)CC(Cl)C(=O)c1ccc(N)cc1 + Cl: -26.1, -25.5, 18.7
CS(=O)C(=O)CCC(=O)c1ccc(N)cc1 + O[N+](=O)[O-] ⇌ CS(=O)C(=O)CCC(=O)c1ccc(N)cc1[N+](=O)[O-] + O: -24.3, -22.2, 16.3
CS(=O)C(=O)CCC(=O)c1ccc(N)cc1 + ClCl ⇌ CS(=O)C(=O)C(Cl)CC(=O)c1ccc(N)cc1 + Cl: -26.0, -25.3, 18.6
CS(=O)C(=O)CCC(=O)c1ccc(N)cc1 + CO ⇌ COC(O)(CCC(=O)S(C)=O)c1ccc(N)cc1: -4.7, 8.6, -6.3
CS(=O)C(=O)CCC(=O)c1ccc(N)cc1 + ClCl ⇌ CS(=O)C(=O)CCC(=O)c1ccc(N)cc1Cl + Cl: -24.9, -24.0, 17.6
CS(=O)C(=O)CCC(=O)c1ccc(N)cc1 + C ⇌ CCCC(=O)S(C)=O + Nc1ccc(C=O)cc1: 11.0, 7.4, -5.4
CS(=O)C(=O)CCC=O + CO ⇌ COC(O)CCC(=O)S(C)=O: -15.7, -1.7, 1.3
CS(=O)C(=O)CCC=O + C ⇌ CC(=O)S(C)=O + CCC=O: 4.3, 1.2, -0.8
CS(=O)C(=O)CCC=O + [H][H] ⇌ CS(=O)C(=O)CCCO: -19.7, -9.9, 7.2
CS(=O)C(=O)CCC=O + NO ⇌ CS(=O)C(=O)CCC=NO + O: -10.7, -9.4, 6.9
CS(=O)C(=O)CCC=O + C#N ⇌ CS(=O)C(=O)CCC(O)C#N: -12.6, -0.8, 0.6
CS(=O)C(=O)CCC=O + C ⇌ C=O + CCCC(=O)S(C)=O: 12.5, 10.7, -7.9
CS(=O)C(=O)CCC=O + ClCl ⇌ CS(=O)C(=O)C(Cl)CC=O + Cl: -25.0, -24.3, 17.8
CS(=O)C(=O)CCC=O + ClCl ⇌ O=CCCC(=O)S(=O)CCl + Cl: -23.5, -23.0, 16.8
CSC(=O)CCC(=O)OC(F)(F)F + ClCl ⇌ O=C(CCC(=O)SCCl)OC(F)(F)F + Cl: -24.4, -23.3, 17.0
CSC(=O)CCC(=O)OC(F)(F)F + ClCl ⇌ CSC(=O)C(Cl)CC(=O)OC(F)(F)F + Cl: -25.1, -24.5, 18.0
CSC(=O)CCC(=O)OC(F)(F)F + O ⇌ CSC(=O)CCC(=O)O + OC(F)(F)F: -6.7, -9.0, 6.6
CSC(=O)CCC(=O)OC(F)(F)F + C ⇌ CCCC(=O)SC + O=COC(F)(F)F: 11.2, 8.3, -6.1
CSC(=O)CCC(=O)OC(F)(F)F + OO ⇌ CS(=O)C(=O)CCC(=O)OC(F)(F)F + O: -41.9, -40.2, 29.5
CSC(=O)CCC(=O)OC(F)(F)F + C ⇌ CCCC(=O)OC(F)(F)F + CSC=O: 9.9, 7.1, -5.2
CSC(=O)CCC(=O)S(C)(=O)=O + OO ⇌ CS(=O)C(=O)CCC(=O)S(C)(=O)=O + O: -41.7, -40.0, 29.4
CSC(=O)CCC(=O)S(C)(=O)=O + ClCl ⇌ CS(=O)(=O)C(=O)CCC(=O)SCCl + Cl: -23.8, -22.1, 16.2
CSC(=O)CCC(=O)S(C)(=O)=O + C ⇌ CCCC(=O)SC + CS(=O)(=O)C=O: 12.8, 9.8, -7.2
CSC(=O)CCC(=O)S(C)(=O)=O + ClCl ⇌ CSC(=O)CC(Cl)C(=O)S(C)(=O)=O + Cl: -24.4, -23.1, 16.9
CSC(=O)CCC(=O)S(C)(=O)=O + C ⇌ CC(=O)S(C)(=O)=O + CCC(=O)SC: 2.7, -0.9, 0.7